# Proton affinities, calculated (gas phase, 298.15 K, ±0.02 eV)

## OCC#CCCl

ion formed	atom	proton affinity (eV)
[OH2+]CC#CCCl	O	7.864

## C=CCCOC=O

ion formed	atom	proton affinity (eV)
C=CCCOC=[OH+]	O	8.423
C=CCC[OH+]C=O	O	7.694

## CNC1CCCOC1

ion formed	atom	proton affinity (eV)
C[NH2+]C1CCCOC1	N	9.942
CNC1CCC[OH+]C1	O	8.611

## CCCOC(=O)C(N)N

ion formed	atom	proton affinity (eV)
CCCOC(=O)C(N)[NH3+]	N	9.622
CCCOC(=[OH+])C(N)N	O	9.158

## NC(=O)CCC=O

ion formed	atom	proton affinity (eV)
NC(=[OH+])CCC=O	O	9.403

## O=CCC=CC(=O)CO

ion formed	atom	proton affinity (eV)
O=CCC=CC(=[OH+])CO	O	8.896